Conformers of CC(=O)C=C=CC(N)=O, calculated (gas phase, atoms numbered as in the SMILES, hydrogens last, machine-learned potential, ±0.004 eV)

{"conformer": "1", "shape": "C1-C2-C4-C5 -1°; C5-C6-C7-N8 0°; C6-C7-N8-H15 -173°", "relative_energy_ev": 0.000}
{"conformer": "2", "shape": "C1-C2-C4-C5 5°; C5-C6-C7-N8 -172°; C6-C7-N8-H15 12°", "relative_energy_ev": 0.067}